**Geometry and vibrations (computed, isolated molecules, Å, at the energy minimum)**

c1cnc(N[C@@H]2NC[C@@H]3CCCC[C@H]3O2)cn1, C12H18N4O

35
c1cnc(N[C@@H]2NC[C@@H]3CCCC[C@H]3O2)cn1
C 4.420 -1.928 1.526
C 4.534 -1.719 0.161
N 3.473 -1.542 -0.627
C 2.280 -1.566 -0.032
N 1.199 -1.342 -0.858
C -0.140 -1.756 -0.511
N -0.937 -1.636 -1.704
C -1.255 -0.243 -2.040
C -1.777 0.540 -0.843
C -1.985 2.021 -1.131
C -2.473 2.751 0.117
C -1.519 2.538 1.291
C -1.293 1.053 1.566
C -0.801 0.368 0.311
O -0.623 -1.019 0.597
C 2.159 -1.783 1.356
N 3.225 -1.965 2.124
H 5.293 -2.068 2.147
H 5.503 -1.699 -0.320
H 1.424 -1.462 -1.833
H -0.172 -2.793 -0.169
H -1.794 -2.152 -1.558
H -0.349 0.237 -2.417
H -1.979 -0.251 -2.854
H -2.731 0.099 -0.526
H -1.037 2.456 -1.463
H -2.695 2.146 -1.952
H -3.462 2.372 0.387
H -2.586 3.816 -0.087
H -0.559 3.010 1.063
H -1.905 3.028 2.185
H -0.569 0.909 2.368
H -2.228 0.580 1.878
H 0.167 0.796 0.018
H 1.190 -1.794 1.831

Vibrational wavenumbers, cm⁻¹: 28, 45, 72, 112, 153, 176, 222, 237, 297, 313, 328, 367, 382, 425, 427, 448, 477, 519, 527, 553, 581, 606, 625, 703, 774, 782, 790, 797, 852, 855, 866, 879, 899, 925, 943, 954, 977, 978, 997, 1022, 1032, 1069, 1077, 1079, 1089, 1112, 1122, 1132, 1169, 1176, 1185, 1204, 1218, 1239, 1255, 1279, 1288, 1296, 1315, 1337, 1348, 1352, 1371, 1380, 1384, 1386, 1395, 1397, 1413, 1422, 1456, 1468, 1489, 1494, 1497, 1500, 1504, 1509, 1535, 1590, 1628, 2988, 3001, 3015, 3022, 3028, 3036, 3042, 3046, 3067, 3080, 3085, 3092, 3095, 3178, 3200, 3214, 3546, 3600
Zero-point energy: 190.8 kcal/mol
Entropy at 298.15 K (vibrations below 60 cm^-1 counted as 60): 488.1 J/(mol K)
Rotational constants (GHz): 0.939, 0.275, 0.242

c1cnc(N[C@@H]2NC[C@H]3CCCC[C@@H]3O2)cn1, C12H18N4O

35
c1cnc(N[C@@H]2NC[C@H]3CCCC[C@@H]3O2)cn1
C 3.709 -3.017 3.322
C 2.559 -3.781 3.229
N 1.443 -3.330 2.651
C 1.487 -2.087 2.175
N 0.326 -1.614 1.600
C 0.358 -0.562 0.625
N 0.415 0.719 1.269
C 0.263 1.805 0.303
C -0.956 1.612 -0.590
C -1.065 2.644 -1.705
C -2.288 2.372 -2.577
C -2.262 0.952 -3.136
C -2.128 -0.085 -2.023
C -0.905 0.211 -1.185
O -0.804 -0.769 -0.157
C 2.650 -1.299 2.284
N 3.755 -1.767 2.846
H 4.605 -3.405 3.785
H 2.527 -4.789 3.622
H -0.331 -2.345 1.374
H 1.237 -0.633 -0.035
H -0.321 0.747 1.966
H 1.164 1.834 -0.317
H 0.216 2.750 0.844
H -1.856 1.663 0.035
H -1.111 3.648 -1.279
H -0.160 2.603 -2.321
H -2.341 3.097 -3.391
H -3.191 2.504 -1.974
H -1.416 0.853 -3.824
H -3.163 0.758 -3.718
H -3.007 -0.056 -1.374
H -2.056 -1.093 -2.432
H -0.007 0.139 -1.820
H 2.655 -0.279 1.927

Vibrational wavenumbers, cm⁻¹: 37, 53, 61, 120, 144, 189, 213, 251, 266, 278, 331, 356, 363, 418, 427, 454, 482, 511, 532, 554, 580, 622, 627, 686, 703, 775, 794, 820, 852, 854, 865, 882, 895, 942, 944, 951, 978, 979, 1024, 1044, 1054, 1067, 1079, 1082, 1102, 1112, 1130, 1139, 1171, 1179, 1204, 1220, 1220, 1242, 1254, 1279, 1292, 1298, 1314, 1341, 1345, 1351, 1365, 1377, 1379, 1387, 1394, 1403, 1410, 1419, 1452, 1468, 1488, 1492, 1494, 1498, 1502, 1510, 1536, 1594, 1629, 2939, 2946, 3004, 3013, 3022, 3024, 3028, 3039, 3068, 3081, 3086, 3094, 3095, 3178, 3199, 3203, 3511, 3599
Zero-point energy: 190.5 kcal/mol
Entropy at 298.15 K (vibrations below 60 cm^-1 counted as 60): 491.2 J/(mol K)
Rotational constants (GHz): 1.557, 0.203, 0.187

c1cnc(NC[C@@H]2CCS2)cn1, C8H11N3S

23
c1cnc(NC[C@@H]2CCS2)cn1
C 0.351 -0.860 -3.916
C 1.115 -1.154 -2.807
N 0.652 -1.037 -1.553
C -0.608 -0.633 -1.431
N -1.164 -0.564 -0.179
C -0.333 -0.627 1.003
C 0.438 0.654 1.267
C 1.038 0.729 2.681
C -0.086 1.577 3.297
S -0.680 2.072 1.630
C -1.388 -0.321 -2.569
N -0.919 -0.430 -3.794
H 0.745 -0.962 -4.916
H 2.138 -1.491 -2.911
H -1.976 0.026 -0.099
H -0.979 -0.849 1.853
H 0.372 -1.448 0.880
H 1.125 0.855 0.448
H 1.977 1.277 2.676
H 1.200 -0.241 3.152
H 0.231 2.416 3.910
H -0.836 0.997 3.829
H -2.412 0.015 -2.452

Vibrational wavenumbers, cm⁻¹: 38, 54, 63, 104, 152, 213, 264, 306, 399, 425, 487, 501, 547, 591, 628, 650, 686, 729, 768, 818, 845, 854, 903, 925, 976, 978, 993, 1020, 1022, 1037, 1078, 1128, 1150, 1170, 1204, 1228, 1231, 1248, 1278, 1308, 1320, 1340, 1359, 1405, 1423, 1470, 1486, 1505, 1512, 1543, 1591, 1636, 3052, 3055, 3081, 3103, 3115, 3123, 3147, 3154, 3180, 3207, 3607
Zero-point energy: 117.8 kcal/mol
Entropy at 298.15 K (vibrations below 60 cm^-1 counted as 60): 438.6 J/(mol K)
Rotational constants (GHz): 2.240, 0.404, 0.379

c1cnc(NCCC[C@@H]2CCN[C@@H]3CC[C@@H]23)cn1, C14H22N4

40
c1cnc(NCCC[C@@H]2CCN[C@@H]3CC[C@@H]23)cn1
C -4.422 -1.716 2.768
C -3.565 -2.799 2.670
N -2.239 -2.678 2.749
C -1.765 -1.445 2.941
N -0.407 -1.327 3.078
C 0.295 -0.081 2.829
C 0.195 0.429 1.394
C 0.752 -0.553 0.373
C 0.628 -0.057 -1.061
C 1.143 -1.109 -2.065
C 1.151 -0.658 -3.541
N 1.821 0.624 -3.823
C 1.286 1.556 -2.860
C 1.786 2.965 -2.510
C 1.220 2.684 -1.082
C 1.432 1.182 -1.391
C -2.638 -0.340 3.033
N -3.952 -0.476 2.949
H -5.493 -1.837 2.698
H -3.950 -3.799 2.516
H 0.073 -2.176 2.831
H -0.071 0.675 3.525
H 1.340 -0.255 3.085
H -0.850 0.645 1.154
H 0.731 1.378 1.331
H 0.230 -1.511 0.464
H 1.809 -0.748 0.591
H -0.430 0.146 -1.271
H 0.548 -2.022 -1.987
H 2.166 -1.375 -1.774
H 1.612 -1.433 -4.152
H 0.118 -0.553 -3.884
H 2.818 0.518 -3.663
H 0.213 1.641 -3.068
H 1.396 3.809 -3.073
H 2.875 3.009 -2.483
H 1.746 3.114 -0.234
H 0.162 2.943 -1.026
H 2.493 0.965 -1.209
H -2.257 0.661 3.180

Vibrational wavenumbers, cm⁻¹: 16, 19, 46, 62, 92, 122, 169, 182, 210, 224, 239, 285, 304, 345, 393, 422, 429, 441, 466, 492, 519, 528, 558, 580, 612, 629, 656, 752, 772, 788, 802, 838, 846, 856, 870, 897, 899, 913, 921, 952, 960, 978, 989, 1019, 1020, 1030, 1044, 1066, 1079, 1086, 1110, 1132, 1139, 1160, 1171, 1184, 1187, 1199, 1212, 1224, 1229, 1236, 1255, 1261, 1269, 1286, 1303, 1309, 1319, 1324, 1350, 1354, 1363, 1370, 1381, 1398, 1408, 1410, 1425, 1463, 1472, 1473, 1483, 1487, 1491, 1495, 1501, 1507, 1513, 1542, 1594, 1629, 2980, 2992, 2999, 3006, 3012, 3031, 3032, 3044, 3049, 3062, 3062, 3064, 3079, 3094, 3097, 3123, 3134, 3177, 3184, 3204, 3483, 3612
Zero-point energy: 222.4 kcal/mol
Entropy at 298.15 K (vibrations below 60 cm^-1 counted as 60): 535.3 J/(mol K)
Rotational constants (GHz): 0.837, 0.173, 0.165